Tautomeric equilibria (calculated, gas phase, 298.15 K, from a machine-learned potential, ±1.5 kJ/mol)

tautomer A          tautomer B          ΔH (A to B) (kJ/mol)  ΔG (A to B) (kJ/mol)  B at equilibrium (%)
ON=CC(F)F           O=NCC(F)F           60.8                  59.1                  <1
CN(C)C(=O)CC(=O)O   CN(C)C(O)=CC(=O)O   24.2                  28.4                  <1
CN(C)C(=O)CC(=O)O   CN(C)C(=O)C=C(O)O   34.7                  37.9                  <1
[N-]=[N+]=CC(=O)CF  [N-]=[N+]=CC(O)=CF  52.3                  52.1                  <1
C=CCC(=NO)S(C)=O    C=CCC(N=O)S(C)=O    71.7                  69.8                  <1
CCNC(=O)C(N)F       CCNC(O)C(=N)F       85.8                  86.4                  <1
CCNC(=O)C(N)F       CCNC(O)=C(N)F       125.8                 126.0                 <1
CCNC(=O)C(N)F       CCN=C(O)C(N)F       62.7                  62.9                  <1
CSC(CN)CC(=O)O      CSC(C=C(O)O)CN      91.1                  88.2                  <1
CC(=O)OCCCN         C=C(O)OCCCN         102.6                 111.4                 <1
COC(=S)CS(C)(=O)=O  COC(S)=CS(C)(=O)=O  49.3                  50.5                  <1